Calculated bond strengths of C=NCc1ccc(Cl)cc1 (isolated molecules, 298.15 K, ±2 kJ/mol):

bond	radicals formed	bond dissociation enthalpy (kJ/mol)
C-N	C=[N] + [CH2]c1ccc(Cl)cc1	252.0
C-H	C=N[CH]c1ccc(Cl)cc1 + hydrogen atom, [H]	321.4
C-C	[CH2]N=C + Clc1cc[c]cc1	378.8
C-Cl	C=NCc1cc[c]cc1 + chlorine atom, [Cl]	406.6
C-H	[CH]=NCc1ccc(Cl)cc1 + hydrogen atom, [H]	407.8
C-H	C=NCc1[c]cc(Cl)cc1 + hydrogen atom, [H]	471.6
C-H	C=NCc1c[c]c(Cl)cc1 + hydrogen atom, [H]	478.0